A distorted molecule: calculated positions (Å), relaxed positions (Å), forces (eV/Å, ±0.009) and work on the way back, half of force times distance (eV); atoms in the order of the SMILES, hydrogens last

CN(C)/C=C/B(O)O:

atom  x (Å)   y (Å)   z (Å)   x0 (Å)  y0 (Å)  z0 (Å)  Fx (eV/Å)  Fy (eV/Å)  Fz (eV/Å)  work (eV)
C1    -1.367  -1.910  -0.818  -1.239  -2.019  -0.859  7.474      -3.767     0.176      0.680
N2    -0.625  -0.746  -1.015  -0.630  -0.709  -0.920  -1.087     2.189      8.075      0.427
C3    0.325   -0.575  -2.013  0.227   -0.460  -2.053  -7.917     6.104      -1.950     0.778
C4    -0.425  -0.228  0.309   -0.361  -0.065  0.253   7.184      6.660      -4.790     0.907
C5    0.596   0.906   0.570   0.543   0.920   0.467   -2.956     -3.627     -4.729     0.296
B6    0.584   1.639   1.839   0.652   1.571   1.854   1.867      1.726      5.461      0.046
O7    1.511   2.733   2.169   1.555   2.563   2.159   -1.985     -1.740     -0.704     0.108
O8    -0.062  1.184   3.049   -0.173  1.163   2.870   -1.937     -11.593    -25.110    2.477
H9    -1.998  -2.057  -0.046  -1.916  -2.062  -0.009  -1.808     0.463      2.604      -0.027
H10   -1.756  -2.049  -1.683  -1.812  -2.202  -1.767  -3.253     -1.958     -5.380     0.467
H11   -0.418  -2.825  -0.713  -0.496  -2.816  -0.751  -2.945     1.691      -0.129     0.125
H12   1.210   -0.839  -1.908  1.247   -0.823  -1.882  7.997      -2.791     1.531      0.146
H13   0.270   0.574   -2.225  0.272   0.608   -2.258  0.665      -1.825     0.208      -0.034
H14   -0.146  -0.962  -2.856  -0.184  -0.963  -2.925  -0.246     -1.016     -1.830     0.068
H15   -0.913  -0.414  1.158   -0.982  -0.390  1.080   -2.613     -1.681     2.589      -0.031
H16   1.144   1.320   -0.390  1.186   1.232   -0.348  -1.010     -0.943     2.169      0.066
H17   2.048   2.948   1.414   2.102   2.805   1.412   0.203      0.159      -0.336     -0.006
H18   -0.006  1.519   3.710   0.010   1.649   3.675   2.365      11.947     22.148     0.408

Sum of the work: 6.900 eV. Energy above the relaxed shape: 6.489 eV